Weakest bonds, computed (gas phase, 298.15 K, from a machine-learned potential, ±0.5 kcal/mol)

| molecule | weakest bond | bond dissociation enthalpy (kcal/mol) |
| --- | --- | --- |
| NC(=O)C1COC(C(=O)OO)C1 | O-O | 46.3 |
| COC=CO[N+](=O)[O-] | N-O | 9.2 |